# Bond dissociation enthalpies, computed (isolated molecules, 298.15 K, ±2 kJ/mol)

## Nc1nc(C(=O)O)c[nH]1

{"bond": "C-H", "radicals_formed": "Nc1nc(C(=O)O)[c][nH]1 + [H]", "bond_dissociation_enthalpy_kj_per_mol": 512.2}
{"bond": "C-C", "radicals_formed": "Nc1n[c]c[nH]1 + O=[C]O", "bond_dissociation_enthalpy_kj_per_mol": 476.5}
{"bond": "C-N", "radicals_formed": "[NH2] + O=C(O)c1c[nH][c]n1", "bond_dissociation_enthalpy_kj_per_mol": 467.1}
{"bond": "O-H", "radicals_formed": "Nc1nc(C([O])=O)c[nH]1 + [H]", "bond_dissociation_enthalpy_kj_per_mol": 464.2}
{"bond": "C-O", "radicals_formed": "Nc1nc([C]=O)c[nH]1 + [OH]", "bond_dissociation_enthalpy_kj_per_mol": 462.4}
{"bond": "N-H", "radicals_formed": "[NH]c1nc(C(=O)O)c[nH]1 + [H]", "bond_dissociation_enthalpy_kj_per_mol": 360.7}
{"bond": "N-H", "radicals_formed": "NC1=NC(C(=O)O)=C[N]1 + [H]", "bond_dissociation_enthalpy_kj_per_mol": 345.5}

## CC(C)(C)C(CO)CO

{"bond": "O-H", "radicals_formed": "CC(C)(C)C(C[O])CO + [H]", "bond_dissociation_enthalpy_kj_per_mol": 438.4}
{"bond": "C-H", "radicals_formed": "[CH2]C(C)(C)C(CO)CO + [H]", "bond_dissociation_enthalpy_kj_per_mol": 425.7}
{"bond": "C-H", "radicals_formed": "CC(C)(C)[C](CO)CO + [H]", "bond_dissociation_enthalpy_kj_per_mol": 403.4}
{"bond": "C-O", "radicals_formed": "[CH2]C(CO)C(C)(C)C + [OH]", "bond_dissociation_enthalpy_kj_per_mol": 395.7}
{"bond": "C-H", "radicals_formed": "CC(C)(C)C([CH]O)CO + [H]", "bond_dissociation_enthalpy_kj_per_mol": 391.3}
{"bond": "C-C", "radicals_formed": "[CH3] + C[C](C)C(CO)CO", "bond_dissociation_enthalpy_kj_per_mol": 355.7}
{"bond": "C-C", "radicals_formed": "CC(C)(C)[CH]CO + [CH2]O", "bond_dissociation_enthalpy_kj_per_mol": 355.4}
{"bond": "C-C", "radicals_formed": "C[C](C)C + OC[CH]CO", "bond_dissociation_enthalpy_kj_per_mol": 349.7}

## COC(=O)C1OC1C1CO1

{"bond": "C-H", "radicals_formed": "COC(=O)C1OC1C1[CH]O1 + [H]", "bond_dissociation_enthalpy_kj_per_mol": 438.0}
{"bond": "C-H", "radicals_formed": "COC(=O)C1O[C]1C1CO1 + [H]", "bond_dissociation_enthalpy_kj_per_mol": 433.3}
{"bond": "C-H", "radicals_formed": "COC(=O)C1OC1[C]1CO1 + [H]", "bond_dissociation_enthalpy_kj_per_mol": 432.6}
{"bond": "C-C", "radicals_formed": "COC(=O)C1[CH]O1 + [CH]1CO1", "bond_dissociation_enthalpy_kj_per_mol": 427.6}
{"bond": "C-H", "radicals_formed": "COC(=O)[C]1OC1C1CO1 + [H]", "bond_dissociation_enthalpy_kj_per_mol": 427.5}
{"bond": "C-O", "radicals_formed": "C[O] + O=[C]C1OC1C1CO1", "bond_dissociation_enthalpy_kj_per_mol": 427.3}
{"bond": "C-H", "radicals_formed": "[CH2]OC(=O)C1OC1C1CO1 + [H]", "bond_dissociation_enthalpy_kj_per_mol": 420.9}
{"bond": "C-C", "radicals_formed": "CO[C]=O + [CH]1OC1C1CO1", "bond_dissociation_enthalpy_kj_per_mol": 406.9}
{"bond": "C-O", "radicals_formed": "[CH3] + [O]C(=O)C1OC1C1CO1", "bond_dissociation_enthalpy_kj_per_mol": 377.7}